## Enthalpies of isomers (computed, isolated molecules, 298.15 K)

### C11H10F4O4 (±3 kJ/mol)

| isomer | ΔH relative to the lowest isomer listed (kJ/mol) |
| --- | --- |
| O=C(O)[C@H]1CC[C@@H](Oc2ccoc2F)[C@@H]1C(F)(F)F | 0.0 |
| Cc1cc(OCO)cc(OC(F)(F)F)c1C(=O)CF | 2.2 |

### C13H20N2O5 (±1.3 kJ/mol)

| isomer | ΔH relative to the lowest isomer listed (kJ/mol) |
| --- | --- |
| C[C@]12C[C@]13CC[C@](O)([N+](=O)[O-])C[C@@H]3CCC[C@H]2[N+](=O)[O-] | 0.0 |
| C[C@]12C[C@]13CC[C@](O)([N+](=O)[O-])C[C@H]3CCC[C@@H]2[N+](=O)[O-] | 16.2 |
| C[C@]12C[C@]13CC[C@@](O)([N+](=O)[O-])C[C@@H]3CCC[C@H]2[N+](=O)[O-] | 8.8 |
| C[C@]12C[C@]13CC[C@@](O)([N+](=O)[O-])C[C@H]3CCC[C@H]2[N+](=O)[O-] | 5.3 |